Calculated bond strengths of NCC1=CC1 (gas phase, 298.15 K, machine-learned potential, ±0.017 eV)

bond: radicals formed; bond dissociation enthalpy (eV)
C-H: NCC1=[C]C1 + [H]; 4.720
N-H: [NH]CC1=CC1 + [H]; 4.391
C-H: NCC1=C[CH]1 + [H]; 4.305
C-C: [CH2]N + [C]1=CC1; 4.084
C-H: N[CH]C1=CC1 + [H]; 3.332
C-N: [NH2] + [CH2]C1=CC1; 3.034